## Calculated acidities of NC(=O)CNCC(=O)O (gas phase, 298.15 K, from a machine-learned potential, ±0.02 eV)

ion formed: atom, deprotonation enthalpy (eV)
NC(=O)CNCC(=O)[O-]: O, 14.493
[NH-]C(=O)CNCC(=O)O: N, 14.704
NC(=O)CN[CH-]C(=O)O: C, 15.575
NC(=O)[CH-]NCC(=O)O: C, 15.825